# Acidities of NCC1CC(Cc2ccccc2)OC1=O, calculated (isolated molecules, 298.15 K, ±0.6 kcal/mol)

| ion formed | atom | deprotonation enthalpy (kcal/mol) |
| --- | --- | --- |
| NC[C-]1CC(Cc2ccccc2)OC1=O | C | 363.9 |
| [NH-]CC1CC(Cc2ccccc2)OC1=O | N | 384.6 |